Calculated bond dissociation enthalpies (gas phase, 298.15 K, ±2 kJ/mol)

COCSC1SC1F:

bond	radicals formed	bond dissociation enthalpy (kJ/mol)
C-S	[CH2]OC + FC1SC1[S]	297
C-S	COC[S] + FC1[CH]S1	311
C-O	C[O] + [CH2]SC1SC1F	338
C-O	[CH3] + [O]CSC1SC1F	353
C-H	CO[CH]SC1SC1F + [H]	393
C-H	COCS[C]1SC1F + [H]	397
C-H	[CH2]OCSC1SC1F + [H]	408
C-H	COCSC1S[C]1F + [H]	428
C-F	COCSC1[CH]S1 + [F]	467

COCSc1ccoc1:

bond	radicals formed	bond dissociation enthalpy (kJ/mol)
C-S	[CH2]OC + [S]c1ccoc1	264
C-O	C[O] + [CH2]Sc1ccoc1	336
C-O	[CH3] + [O]CSc1ccoc1	348
C-S	COC[S] + [c]1ccoc1	392
C-H	CO[CH]Sc1ccoc1 + [H]	396
C-H	[CH2]OCSc1ccoc1 + [H]	406
C-H	COCSc1c[c]oc1 + [H]	500
C-H	COCSc1[c]occ1 + [H]	505
C-H	COCSc1[c]coc1 + [H]	505

COC[Si](C)(COC)c1cc(C)c(N(C)C)c(C)c1F:

bond	radicals formed	bond dissociation enthalpy (kJ/mol)
C-N	C[N]c1c(C)cc([Si](C)(COC)COC)c(F)c1C + [CH3]	289
C-O	[CH3] + COC[Si](C)(C[O])c1cc(C)c(N(C)C)c(C)c1F	310
C-O	C[O] + [CH2][Si](C)(COC)c1cc(C)c(N(C)C)c(C)c1F	332
C-Si	[CH2]OC + COC[Si](C)c1cc(C)c(N(C)C)c(C)c1F	348
C-N	COC[Si](C)(COC)c1cc(C)[c]c(C)c1F + C[N]C	371
C-H	[CH2]c1cc([Si](C)(COC)COC)c(F)c(C)c1N(C)C + [H]	373
C-H	[CH2]c1c(F)c([Si](C)(COC)COC)cc(C)c1N(C)C + [H]	374
C-H	[CH2]N(C)c1c(C)cc([Si](C)(COC)COC)c(F)c1C + [H]	375
C-H	CO[CH][Si](C)(COC)c1cc(C)c(N(C)C)c(C)c1F + [H]	378
C-Si	COC[Si](COC)c1cc(C)c(N(C)C)c(C)c1F + [CH3]	386
C-H	[CH2]OC[Si](C)(COC)c1cc(C)c(N(C)C)c(C)c1F + [H]	402
C-C	COC[Si](C)(COC)c1c[c]c(N(C)C)c(C)c1F + [CH3]	412
C-C	COC[Si](C)(COC)c1cc(C)c(N(C)C)[c]c1F + [CH3]	419
C-H	[CH2][Si](COC)(COC)c1cc(C)c(N(C)C)c(C)c1F + [H]	426
C-Si	COC[Si](C)COC + Cc1c[c]c(F)c(C)c1N(C)C	453
C-H	COC[Si](C)(COC)c1[c]c(C)c(N(C)C)c(C)c1F + [H]	466
C-F	COC[Si](C)(COC)c1[c]c(C)c(N(C)C)c(C)c1 + [F]	527

COCc1c(C)cccc1CC(N)(F)Cc1ncon1:

bond	radicals formed	bond dissociation enthalpy (kJ/mol)
C-O	C[O] + [CH2]c1c(C)cccc1CC(N)(F)Cc1ncon1	304
C-C	[CH2]c1cccc(C)c1COC + N[C](F)Cc1ncon1	335
C-C	COCc1c(C)cccc1C[C](N)F + [CH2]c1ncon1	348
C-O	[CH3] + Cc1cccc(CC(N)(F)Cc2ncon2)c1C[O]	354
C-H	CO[CH]c1c(C)cccc1CC(N)(F)Cc1ncon1 + [H]	359
C-H	[CH2]c1cccc(CC(N)(F)Cc2ncon2)c1COC + [H]	382
C-H	COCc1c(C)cccc1[CH]C(N)(F)Cc1ncon1 + [H]	386
C-H	[CH2]OCc1c(C)cccc1CC(N)(F)Cc1ncon1 + [H]	402
C-N	COCc1c(C)cccc1C[C](F)Cc1ncon1 + [NH2]	402
C-H	COCc1c(C)cccc1CC(N)(F)[CH]c1ncon1 + [H]	403
C-C	[CH2]OC + Cc1[c]c(CC(N)(F)Cc2ncon2)ccc1	411
C-C	COCc1[c]cccc1CC(N)(F)Cc1ncon1 + [CH3]	427
C-C	COCc1[c]cccc1C + [CH2]C(N)(F)Cc1ncon1	435
N-H	COCc1c(C)cccc1CC([NH])(F)Cc1ncon1 + [H]	445
C-H	COCc1c(C)c[c]cc1CC(N)(F)Cc1ncon1 + [H]	471
C-H	COCc1c(C)[c]ccc1CC(N)(F)Cc1ncon1 + [H]	471
C-H	COCc1c(CC(N)(F)Cc2ncon2)[c]ccc1C + [H]	474
C-C	[CH2]C(N)(F)Cc1cccc(C)c1COC + [c]1ncon1	480
C-F	COCc1c(C)cccc1C[C](N)Cc1ncon1 + [F]	484
C-H	COCc1c(C)cccc1CC(N)(F)Cc1n[c]on1 + [H]	496

COCc1cc(O)c2c(F)cncc2n1:

bond	radicals formed	bond dissociation enthalpy (kJ/mol)
C-O	C[O] + [CH2]c1cc(O)c2c(F)cncc2n1	313
C-H	CO[CH]c1cc(O)c2c(F)cncc2n1 + [H]	347
C-O	[CH3] + [O]Cc1cc(O)c2c(F)cncc2n1	350
O-H	COCc1cc([O])c2c(F)cncc2n1 + [H]	386
C-C	[CH2]OC + Oc1c[c]nc2cncc(F)c12	402
C-H	[CH2]OCc1cc(O)c2c(F)cncc2n1 + [H]	406
C-H	COCc1cc(O)c2c(F)cn[c]c2n1 + [H]	455
C-H	COCc1cc(O)c2c(F)[c]ncc2n1 + [H]	459
C-O	COCc1c[c]c2c(F)cncc2n1 + [OH]	479
C-H	COCc1[c]c(O)c2c(F)cncc2n1 + [H]	490
C-F	COCc1cc(O)c2[c]cncc2n1 + [F]	519

COCc1cc(P(C)C)oc1NN:

bond	radicals formed	bond dissociation enthalpy (kJ/mol)
N-N	COCc1cc(P(C)C)oc1[NH] + [NH2]	172
C-P	COCc1cc([P]C)oc1NN + [CH3]	288
N-H	COCc1cc(P(C)C)oc1[N]N + [H]	295
C-O	C[O] + [CH2]c1cc(P(C)C)oc1NN	310
N-H	COCc1cc(P(C)C)oc1N[NH] + [H]	336
C-O	[CH3] + CP(C)c1cc(C[O])c(NN)o1	346
C-H	CO[CH]c1cc(P(C)C)oc1NN + [H]	357
C-N	COCc1[c]oc(P(C)C)c1 + [NH]N	383
C-P	COCc1c[c]oc1NN + C[P]C	402
C-H	[CH2]OCc1cc(P(C)C)oc1NN + [H]	407
C-H	[CH2]P(C)c1cc(COC)c(NN)o1 + [H]	412
C-C	[CH2]OC + CP(C)c1c[c]c(NN)o1	448
C-H	COCc1[c]c(P(C)C)oc1NN + [H]	499